Calculated enthalpies of isomers (gas phase, 298.15 K)

C9H14O2S (±2 kJ/mol):

isomer,enthalpy above the lowest of these (kJ/mol)
CC#CC[C@@H](C)OC(=O)CSC,78.1
CC#CCC(=O)O[C@@H](C)CSC,84.5
CC(=O)CCC(=S)OCC1CC1,74.2
CC(=O)COC(=S)CC1CCC1,75.3
O=C(C[C@@H]1CO1)SCC1CCC1,140.4
CCCOCOCc1cccs1,48.7
C#CCC[C@@H](C)OC(=O)CSC,95.1
OCCC[C@@H](CO)c1cccs1,0.0
CC(=O)CCOC(=S)CC1CC1,78.6
C=CCCC(=S)OCCC(C)=O,50.8
C[S@@](=O)[C@H]1CC[C@@H](C2CC2)C1=O,106.1
CC(=O)CC(=S)OCC1CCC1,75.3

C4H8O5S (±0.8 kJ/mol):

isomer,enthalpy above the lowest of these (kJ/mol)
CS(=O)(=O)[C@@H](O)[C@H](O)C=O,0.0
CS(=O)(=O)[C@@H](O)[C@@H](O)C=O,5.4

C12H24N2O2 (±1.1 kJ/mol):

isomer,enthalpy above the lowest of these (kJ/mol)
OCCN1CCC[C@H]2[C@@H](NO)CCCC[C@@H]21,18.6
OCCN1CCC[C@@H]2[C@@H](NO)CCCC[C@@H]21,0.0
OCCN1CCC[C@@H]2[C@H](NO)CCCC[C@@H]21,10.9
OCCN1CCC[C@@H]2[C@@H](NO)CCCC[C@H]21,9.6

C15H13NS (±1.1 kJ/mol):

isomer,enthalpy above the lowest of these (kJ/mol)
C(=N\c1ccc2c(c1)CCS2)/c1ccccc1,0.0
C(=N/c1ccc2c(c1)CCS2)/c1ccccc1,20.3

C9H8N2OS (±2 kJ/mol):

isomer,enthalpy above the lowest of these (kJ/mol)
N#Cc1cccc(C(=O)NCS)c1,0.0
N#C[C@@H](S)NC(=O)c1ccccc1,23.8
C#CNC(=S)NOc1ccccc1,377.7
c1cncc(COc2ccsn2)c1,81.3
c1cncc(SCc2ncco2)c1,90.4
N#CCc1cc([C@@H](S)C=O)ccn1,82.7

C18H36N2OSi (±1.3 kJ/mol):

isomer,enthalpy above the lowest of these (kJ/mol)
CN(C[Si](C)(C)[C@@H]1CCCCN1)[C@@H]1CCC[C@H]2OCCC[C@@H]12,30.2
CN(C[Si](C)(C)[C@@H]1CCCCN1)[C@@H]1CCC[C@@H]2OCCC[C@H]21,0.0
CN(C[Si](C)(C)[C@@H]1CCCCN1)[C@@H]1CCC[C@H]2OCCC[C@H]12,52.7
CN(C[Si](C)(C)[C@@H]1CCCCN1)[C@H]1CCC[C@@H]2OCCC[C@@H]21,20.3